**Geometry of COC(=O)N1CCN(N(C)C)CC1, C8H17N3O2, computed (isolated molecules, Å, at the energy minimum)**

Rotational constants (GHz): 2.273, 0.367, 0.345

30
C8H17N3O2
H 5.461 0.631 -0.065
H -4.470 -0.083 1.375
C 4.762 0.554 -0.890
H -3.492 1.342 0.972
C 2.455 0.505 -1.185
N -1.294 0.156 0.564
H -1.963 -0.130 -1.394
C -2.579 -1.863 0.976
H -3.378 -2.223 1.622
O 2.632 0.445 -2.384
H -0.280 1.631 -1.433
H 0.305 0.267 -2.405
H 1.950 0.559 1.379
H -1.662 -2.378 1.254
H -2.833 -2.124 -0.059
H 4.910 -0.376 -1.433
C -1.053 -0.268 -0.812
O 3.465 0.583 -0.291
H 0.198 -1.122 1.376
N 1.241 0.476 -0.575
H -0.340 0.232 2.393
H -3.878 0.136 -0.277
C 1.038 0.774 0.833
C -0.108 -0.065 1.372
H 0.792 1.834 0.956
C -3.630 0.282 0.785
H 4.885 1.388 -1.575
H -0.753 -1.323 -0.874
N -2.435 -0.430 1.195
C 0.052 0.589 -1.400